**Conformers of C[Si](C)(C)[C@H]1CCS[C@H](F)O1 (calculated, gas phase, atoms numbered as in the SMILES, hydrogens last, machine-learned potential, ±0.1 kcal/mol)**

conformer: shape | ΔE (kcal/mol)
1: C1-Si2-C5-C6 -178°; Si2 on C5 equatorial; F10 on C9 axial | 0.00
2: C1-Si2-C5-C6 -64° | 1.92
3: C1-Si2-C5-C6 -168°; Si2 on C5 axial; F10 on C9 equatorial | 6.56
4: C1-Si2-C5-C6 -66° | 7.87